A distorted molecule, calculated positions (Å), relaxed positions (Å), forces (eV/Å, ±0.009) and work on the way back, half of force times distance (eV). Atoms in the order of the SMILES, hydrogens last

## CC(=O)/C=C\C=C/Oc1ccccc1

26
positions, relaxed positions, forces, work
C 4.87 -0.31 -2.84 4.83 -0.24 -2.88 -1.30 3.45 -1.56 0.18
C 3.79 0.20 -1.93 3.75 0.20 -1.92 -1.47 2.32 3.37 0.05
O 4.00 1.07 -1.02 3.97 1.05 -1.08 -0.08 -2.39 -2.80 0.11
C 2.39 -0.40 -2.11 2.45 -0.48 -2.08 3.72 -3.03 -3.83 0.18
C 1.30 -0.32 -1.42 1.33 -0.25 -1.35 -0.74 2.21 3.35 0.18
C 1.26 0.62 -0.28 1.19 0.69 -0.26 -2.48 0.91 1.01 0.13
C 0.08 0.88 0.38 0.02 0.86 0.39 -0.95 -1.10 -0.04 0.04
O -1.13 0.18 0.04 -1.11 0.21 0.01 2.31 1.09 -0.24 0.04
C -2.10 0.08 1.00 -2.10 0.06 0.95 -2.45 0.40 -7.40 0.18
C -1.85 -0.05 2.25 -1.84 -0.07 2.31 2.00 -0.99 6.69 0.22
C -2.88 -0.31 3.15 -2.90 -0.24 3.19 -0.81 0.26 1.55 0.05
C -4.19 -0.37 2.63 -4.21 -0.30 2.72 1.39 -0.67 9.81 0.40
C -4.39 -0.19 1.40 -4.45 -0.19 1.36 -4.44 0.79 -9.27 0.32
C -3.42 0.02 0.43 -3.41 -0.01 0.47 2.18 -0.13 2.70 0.07
H 5.73 0.34 -2.69 5.74 0.32 -2.69 -0.12 -0.63 -0.11 0.01
H 5.02 -1.32 -2.67 5.02 -1.31 -2.75 0.51 -1.98 0.06 -0.01
H 4.43 -0.11 -3.89 4.50 -0.09 -3.90 0.98 -0.70 1.37 0.02
H 2.42 -1.25 -2.90 2.40 -1.22 -2.86 -0.15 1.59 1.04 0.05
H 0.42 -0.88 -1.55 0.45 -0.83 -1.59 -0.54 -0.59 -0.52 -0.01
H 2.08 1.25 0.03 2.03 1.29 0.04 0.13 -0.37 -0.39 -0.01
H -0.12 1.58 1.23 -0.09 1.55 1.21 0.75 -0.60 -0.99 0.03
H -0.83 -0.06 2.65 -0.82 -0.06 2.67 -0.36 0.13 -0.37 -0.01
H -2.72 -0.38 4.29 -2.69 -0.34 4.25 -0.11 0.00 -2.19 0.04
H -5.00 -0.44 3.41 -5.02 -0.44 3.41 0.75 -0.16 -1.30 -0.01
H -5.47 -0.23 1.00 -5.46 -0.24 0.98 1.54 0.05 0.68 0.00
H -3.56 0.09 -0.61 -3.58 0.09 -0.60 -0.24 0.14 -0.61 0.00

Sum of the work: 2.24 eV. Energy above the relaxed shape: 2.17 eV